## Conformers, calculated (isolated molecules, atoms numbered as in the SMILES, hydrogens last, machine-learned potential, ±0.004 eV)

### CCOC#C[C@H]1CCC[C@]1(/C=N/O)OC(F)(F)F

| conformer | shape | ΔE (eV) |
| --- | --- | --- |
| 1 | C1-C2-O3-C4 -70°; C9-C10-C11-N12 0°; C11-N12-O13-H32 179°; C9-C10-O14-C15 76°; C10-O14-C15-F16 73° | 0.000 |
| 2 | C1-C2-O3-C4 -68°; C9-C10-C11-N12 2°; C11-N12-O13-H32 178°; C9-C10-O14-C15 74°; C10-O14-C15-F16 -170° | 0.023 |
| 3 | C1-C2-O3-C4 -180°; C9-C10-C11-N12 1°; C11-N12-O13-H32 179°; C9-C10-O14-C15 75°; C10-O14-C15-F16 72° | 0.023 |
| 4 | C1-C2-O3-C4 -180°; C9-C10-C11-N12 3°; C11-N12-O13-H32 180°; C9-C10-O14-C15 50°; C10-O14-C15-F16 43° | 0.031 |
| 5 | C1-C2-O3-C4 178°; C9-C10-C11-N12 5°; C11-N12-O13-H32 -180°; C9-C10-O14-C15 50°; C10-O14-C15-F16 162° | 0.036 |

### CCOC#C[C@H]1CCC[C@]1(/C=N\O)OC(F)(F)F

| conformer | shape | ΔE (eV) |
| --- | --- | --- |
| 1 | C1-C2-O3-C4 68°; C9-C10-C11-N12 -56°; C11-N12-O13-H32 -179°; C9-C10-O14-C15 -167°; C10-O14-C15-F16 86° | 0.000 |
| 2 | C1-C2-O3-C4 -67°; C9-C10-C11-N12 -52°; C11-N12-O13-H32 -177°; C9-C10-O14-C15 163°; C10-O14-C15-F16 -84° | 0.001 |
| 3 | C1-C2-O3-C4 67°; C9-C10-C11-N12 -56°; C11-N12-O13-H32 -179°; C9-C10-O14-C15 -167°; C10-O14-C15-F16 -156° | 0.002 |
| 4 | C1-C2-O3-C4 179°; C9-C10-C11-N12 -56°; C11-N12-O13-H32 -179°; C9-C10-O14-C15 -168°; C10-O14-C15-F16 -37° | 0.004 |
| 5 | C1-C2-O3-C4 -69°; C9-C10-C11-N12 -57°; C11-N12-O13-H32 -179°; C9-C10-O14-C15 -168°; C10-O14-C15-F16 85° | 0.005 |

### CCOC#C[C@H]1CCC[C@@]1(/C=N/O)OC(F)(F)F

| conformer | shape | ΔE (eV) |
| --- | --- | --- |
| 1 | C1-C2-O3-C4 -70°; C9-C10-C11-N12 -14°; C11-N12-O13-H32 -178°; C9-C10-O14-C15 -52°; C10-O14-C15-F16 -161° | 0.000 |
| 2 | C1-C2-O3-C4 -68°; C9-C10-C11-N12 -116°; C11-N12-O13-H32 179°; C9-C10-O14-C15 -173°; C10-O14-C15-F16 -43° | 0.003 |
| 3 | C1-C2-O3-C4 -179°; C9-C10-C11-N12 -14°; C11-N12-O13-H32 -178°; C9-C10-O14-C15 -53°; C10-O14-C15-F16 -161° | 0.005 |
| 4 | C1-C2-O3-C4 -65°; C9-C10-C11-N12 -2°; C11-N12-O13-H32 -178°; C9-C10-O14-C15 -71°; C10-O14-C15-F16 -72° | 0.014 |
| 5 | C1-C2-O3-C4 177°; C9-C10-C11-N12 -116°; C11-N12-O13-H32 179°; C9-C10-O14-C15 -173°; C10-O14-C15-F16 -44° | 0.016 |

### CCOC#C[C@H]1CCC[C@@]1(/C=N\O)OC(F)(F)F

| conformer | shape | ΔE (eV) |
| --- | --- | --- |
| 1 | C1-C2-O3-C4 178°; C9-C10-C11-N12 -57°; C11-N12-O13-H32 -180°; C9-C10-O14-C15 -48°; C10-O14-C15-F16 81° | 0.000 |
| 2 | C1-C2-O3-C4 179°; C9-C10-C11-N12 -58°; C11-N12-O13-H32 -180°; C9-C10-O14-C15 -47°; C10-O14-C15-F16 -161° | 0.001 |
| 3 | C1-C2-O3-C4 -69°; C9-C10-C11-N12 -58°; C11-N12-O13-H32 -180°; C9-C10-O14-C15 -47°; C10-O14-C15-F16 80° | 0.003 |
| 4 | C1-C2-O3-C4 -67°; C9-C10-C11-N12 -52°; C11-N12-O13-H32 -180°; C9-C10-O14-C15 -79°; C10-O14-C15-F16 26° | 0.016 |
| 5 | C1-C2-O3-C4 179°; C9-C10-C11-N12 15°; C11-N12-O13-H32 178°; C9-C10-O14-C15 -90°; C10-O14-C15-F16 -78° | 0.103 |